One bond to hydrogen stretched or pressed: calculated positions (Å) and forces (eV/Å, ±0.009); atoms in the order of the SMILES, hydrogens last

molecule,bond,relaxed length (Å),length (Å),"force on H, away from its neighbour (eV/Å)",energy above the relaxed shape (eV)
C=C[C@@H]([SiH3])O/C=C/CC#N,C8–H20,1.091,1.309,-3.834,0.514
Fc1ccc([C@H]2CC[C@H](C(F)F)CC2)cc1,C7–H20,1.094,0.962,6.261,0.362

C=C[C@@H]([SiH3])O/C=C/CC#N

atom x y z Fx Fy Fz
C1 -1.155 0.263 -2.079 -0.006 0.017 -0.017
C2 -1.357 0.989 -0.981 0.014 -0.015 -0.001
C3 -1.234 0.475 0.420 0.000 0.042 -0.009
Si4 -2.948 0.263 1.207 -0.008 0.011 0.013
O5 -0.630 -0.816 0.503 0.051 -0.030 0.016
C6 0.722 -0.892 0.403 -0.048 -0.042 -0.010
C7 1.572 0.102 0.147 0.220 0.058 -0.135
C8 3.064 -0.090 0.075 0.967 0.847 -2.949
C9 3.485 -1.471 0.309 0.013 0.177 -0.193
N10 3.799 -2.567 0.496 0.006 -0.034 0.024
H11 -1.294 0.693 -3.059 0.002 -0.004 0.013
H12 -0.841 -0.769 -2.017 -0.002 -0.001 0.000
H13 -1.674 2.024 -1.063 0.002 -0.007 0.004
H14 -0.658 1.185 1.026 -0.007 -0.005 -0.002
H15 -3.672 -0.785 0.471 -0.003 -0.004 0.001
H16 -2.798 -0.103 2.626 -0.002 0.001 -0.006
H17 -3.666 1.549 1.097 0.006 -0.009 0.001
H18 1.056 -1.907 0.567 -0.003 -0.002 -0.008
H19 1.224 1.105 -0.049 -0.008 0.011 0.007
H20 3.513 0.270 -1.101 -1.266 -1.074 3.456
H21 3.568 0.542 0.807 0.073 0.064 -0.203

Fc1ccc([C@H]2CC[C@H](C(F)F)CC2)cc1

atom x y z Fx Fy Fz
F1 -3.610 -3.182 -3.241 0.003 0.000 0.005
C2 -2.747 -2.542 -2.433 -0.005 0.029 -0.007
C3 -2.516 -1.193 -2.636 0.001 -0.034 0.001
C4 -1.623 -0.540 -1.798 0.026 0.002 0.021
C5 -0.964 -1.216 -0.768 -0.010 -0.012 -0.005
C6 0.002 -0.501 0.142 0.047 -0.101 0.101
C7 1.179 0.105 -0.624 2.078 -3.954 3.890
C8 2.160 0.800 0.313 0.074 -0.094 0.081
C9 1.460 1.873 1.143 -0.031 0.006 0.015
C10 2.432 2.532 2.084 0.022 -0.006 -0.025
F11 1.820 3.520 2.792 -0.006 0.010 0.005
F12 3.444 3.123 1.389 -0.007 -0.007 0.012
C13 0.285 1.276 1.916 0.000 0.009 -0.017
C14 -0.692 0.580 0.975 0.017 -0.001 -0.016
C15 -1.228 -2.575 -0.599 -0.013 0.002 -0.007
C16 -2.121 -3.250 -1.427 0.012 0.014 0.000
H17 -3.026 -0.677 -3.435 -0.013 0.009 -0.015
H18 -1.439 0.515 -1.953 0.002 0.012 -0.003
H19 0.408 -1.244 0.838 -0.027 -0.004 0.008
H20 0.846 0.743 -1.263 -2.189 4.151 -4.145
H21 1.689 -0.674 -1.194 0.033 -0.066 0.084
H22 2.979 1.242 -0.255 -0.009 -0.002 -0.001
H23 2.600 0.058 0.988 0.009 0.033 0.001
H24 1.090 2.660 0.478 -0.004 0.008 -0.001
H25 2.881 1.840 2.799 -0.002 -0.001 -0.001
H26 0.668 0.549 2.640 0.007 -0.009 0.006
H27 -0.224 2.054 2.483 0.000 0.006 0.001
H28 -1.512 0.138 1.543 -0.008 0.001 -0.002
H29 -1.135 1.318 0.301 -0.009 0.011 0.011
H30 -0.730 -3.118 0.193 0.004 0.004 0.000
H31 -2.330 -4.302 -1.300 0.002 -0.014 0.003